## Computed tautomers (isolated molecules, 298.15 K, from a machine-learned potential, ±0.013 eV)

| tautomer A | tautomer B | ΔH (A to B) (eV) | ΔG (A to B) (eV) | B at equilibrium (%) |
| --- | --- | --- | --- | --- |
| O=c1[nH]nc(F)o1 | Oc1nnc(F)o1 | 0.634 | 0.650 | <1 |
| O=c1[nH]cn[nH]1 | Oc1nnc[nH]1 | 0.559 | 0.563 | <1 |
| Oc1nc[nH]n1 | Oc1nnc[nH]1 | 0.254 | 0.249 | <1 |
| O=c1nc[nH][nH]1 | Oc1nnc[nH]1 | -0.132 | -0.139 | >99 |
| Oc1ncn[nH]1 | Oc1nnc[nH]1 | 0.287 | 0.284 | <1 |
| O=c1nn[nH][nH]1 | Oc1nnn[nH]1 | -0.603 | -0.603 | >99 |
| Oc1nn[nH]n1 | Oc1nnn[nH]1 | 0.055 | 0.050 | 12 |
| O=c1[nH]nn[nH]1 | Oc1nnn[nH]1 | 0.370 | 0.355 | <1 |